Torsional energies, calculated (isolated molecules, the rest relaxed at each angle, atoms numbered as in the SMILES, hydrogens last, from a machine-learned potential, ±0.1 kcal/mol)

**C#CCn1ccc(=O)cc1**

C2-C3-N4-C5 angle (degrees)  energy (kcal/mol)
0                            1.1
60                           0.3
120                          0.2
180                          1.1
240                          0.2
300                          0.3

**Cc1ccc(C[S@@](C)=O)cc1**

C4-C5-C6-S7 angle (degrees)  energy (kcal/mol)
0                            3.0
60                           0.3
120                          1.1
180                          3.0
240                          0.3
300                          1.1

**CC#C/C=C/C=C/C(C)(C)C**

C6-C7-C8-C9 angle (degrees)  energy (kcal/mol)
0                            0.0
60                           1.9
120                          0.0
180                          1.9
240                          0.0
300                          1.9

**CBc1ccc(N)cc1**

C1-B2-C3-C4 angle (degrees)  energy (kcal/mol)
0                            1.0
60                           5.4
120                          5.1
180                          1.0
240                          5.1
300                          5.4